Conformers (calculated, isolated molecules, atoms numbered as in the SMILES, hydrogens last, machine-learned potential, ±0.004 eV):

**FC(F)(F)C/N=C/CCc1ccccc1**

| conformer | shape | ΔE (eV) |
| --- | --- | --- |
| 1 | F1-C2-C5-N6 61°; C2-C5-N6-C7 -117°; N6-C7-C8-C9 -99°; C7-C8-C9-C10 -58°; C8-C9-C10-C11 98° | 0.000 |
| 2 | F1-C2-C5-N6 -61°; C2-C5-N6-C7 121°; N6-C7-C8-C9 0°; C7-C8-C9-C10 179°; C8-C9-C10-C11 88° | 0.003 |
| 3 | F1-C2-C5-N6 -180°; C2-C5-N6-C7 123°; N6-C7-C8-C9 -110°; C7-C8-C9-C10 -59°; C8-C9-C10-C11 103° | 0.022 |

**FC(F)(F)C/N=C\CCc1ccccc1**

| conformer | shape | ΔE (eV) |
| --- | --- | --- |
| 1 | F1-C2-C5-N6 -61°; C2-C5-N6-C7 -179°; N6-C7-C8-C9 102°; C7-C8-C9-C10 -68°; C8-C9-C10-C11 90° | 0.000 |
| 2 | F1-C2-C5-N6 177°; C2-C5-N6-C7 105°; N6-C7-C8-C9 99°; C7-C8-C9-C10 -70°; C8-C9-C10-C11 -84° | 0.030 |
| 3 | F1-C2-C5-N6 -180°; C2-C5-N6-C7 156°; N6-C7-C8-C9 -94°; C7-C8-C9-C10 -62°; C8-C9-C10-C11 95° | 0.083 |
| 4 | F1-C2-C5-N6 60°; C2-C5-N6-C7 172°; N6-C7-C8-C9 -104°; C7-C8-C9-C10 179°; C8-C9-C10-C11 82° | 0.084 |

**FC(F)(F)C/N=C/CS**

| conformer | shape | ΔE (eV) |
| --- | --- | --- |
| 1 | F1-C2-C5-N6 -179°; C2-C5-N6-C7 121°; N6-C7-C8-S9 115°; C7-C8-S9-H15 -61° | 0.000 |
| 2 | F1-C2-C5-N6 -60°; C2-C5-N6-C7 122°; N6-C7-C8-S9 -115°; C7-C8-S9-H15 65° | 0.004 |
| 3 | F1-C2-C5-N6 61°; C2-C5-N6-C7 -122°; N6-C7-C8-S9 117°; C7-C8-S9-H15 76° | 0.052 |
| 4 | F1-C2-C5-N6 60°; C2-C5-N6-C7 124°; N6-C7-C8-S9 118°; C7-C8-S9-H15 75° | 0.064 |

15
FC(F)(F)C/N=C/CS conformer 1, 0.000 eV
F -3.4623 0.0737 0.2195
C -2.2111 -0.2530 0.5678
F -1.9110 -1.4009 -0.0480
F -2.2053 -0.4850 1.8781
C -1.2599 0.8527 0.1727
N 0.0910 0.4852 0.5282
C 0.9351 0.4423 -0.4176
C 2.3384 0.0122 -0.1642
S 2.6757 -1.5471 -1.0339
H -1.4011 1.0365 -0.8970
H -1.5574 1.7386 0.7317
H 0.6684 0.6686 -1.4553
H 2.5160 -0.0907 0.9018
H 3.0463 0.7257 -0.5842
H 1.7371 -2.2589 -0.3995

15
FC(F)(F)C/N=C/CS conformer 2, 0.004 eV
F 0.6434 -0.6983 -2.5545
C 0.3455 -1.7145 -1.7393
F 1.4881 -2.3010 -1.3911
F -0.3656 -2.6013 -2.4477
C -0.4538 -1.2507 -0.5440
N 0.3039 -0.2796 0.2111
C -0.2313 0.8600 0.3641
C 0.4537 1.9259 1.1473
S -0.5029 2.3407 2.6343
H -1.4089 -0.8701 -0.9193
H -0.6352 -2.1294 0.0732
H -1.2217 1.1025 -0.0355
H 0.4940 2.8524 0.5755
H 1.4621 1.6179 1.4057
H -0.3713 1.1455 3.2203

15
FC(F)(F)C/N=C/CS conformer 3, 0.052 eV
F 1.3915 1.4719 -1.8115
C 1.0278 2.1758 -0.7348
F 2.1105 2.3491 0.0185
F 0.6328 3.3829 -1.1605
C -0.0978 1.5009 0.0135
N 0.3252 0.2013 0.4796
C -0.3593 -0.7934 0.0943
C -0.0172 -2.1752 0.5404
S -1.3599 -2.9055 1.5255
H -0.3311 2.1319 0.8701
H -0.9620 1.4717 -0.6578
H -1.2337 -0.6840 -0.5576
H 0.1961 -2.8229 -0.3072
H 0.8556 -2.1366 1.1866
H -2.1785 -3.1679 0.5010

15
FC(F)(F)C/N=C/CS conformer 4, 0.064 eV
F 2.6871 -0.6629 1.3842
C 2.2366 -0.9516 0.1656
F 2.4622 0.1091 -0.6135
F 2.9753 -1.9637 -0.3095
C 0.7757 -1.3387 0.1678
N -0.0217 -0.2518 0.6859
C -0.9506 0.1804 -0.0604
C -1.8172 1.3143 0.3741
S -1.6555 2.7380 -0.7448
H 0.6805 -2.2027 0.8242
H 0.5145 -1.6313 -0.8541
H -1.1446 -0.2403 -1.0538
H -2.8630 1.0179 0.4244
H -1.4977 1.6532 1.3560
H -2.3818 2.2301 -1.7462